Bonds broken and formed (calculated, gas phase, 298.15 K, bond dissociation enthalpies in kJ/mol, ±2 kJ/mol)

N#Cc1ccc([N+](=O)[O-])s1 + Cl → N#Cc1sc([N+](=O)[O-])cc1Cl + [H][H]
Broken: C-H in N#Cc1ccc([N+](=O)[O-])s1 492.5, Cl-H in Cl 431.1
Formed: C-Cl in N#Cc1sc([N+](=O)[O-])cc1Cl 409.3, H-H in [H][H] 435.4
ΔH = 923.6 - 844.7 = 78.9 kJ/mol

NC(=O)c1ccc([N+](=O)[O-])s1 + OO → NC(=O)O + O=[N+]([O-])c1ccc(O)s1
Broken: C-C in NC(=O)c1ccc([N+](=O)[O-])s1 436.7, O-O in OO 209.5
Formed: C-O in NC(=O)O 457.1, C-O in O=[N+]([O-])c1ccc(O)s1 468.1
ΔH = 646.2 - 925.2 = -279.0 kJ/mol

NC(=O)c1cccs1 + ClCl → O=C(Cl)c1cccs1 + NCl
Broken: C-N in NC(=O)c1cccs1 405.6, Cl-Cl in ClCl 242.0
Formed: C-Cl in O=C(Cl)c1cccs1 348.1, N-Cl in NCl 256.4
ΔH = 647.6 - 604.5 = 43.1 kJ/mol

NCc1ccc(-c2cccs2)s1 + BrBr → NCc1ccc(Br)s1 + Brc1cccs1
Broken: C-C in NCc1ccc(-c2cccs2)s1 536.1, Br-Br in BrBr 192.5
Formed: C-Br in NCc1ccc(Br)s1 348.7, C-Br in Brc1cccs1 350.0
ΔH = 728.6 - 698.7 = 29.9 kJ/mol

NCc1ccc(N)s1 + N → Nc1ccc(N)s1 + CN
Broken: C-C in NCc1ccc(N)s1 420.0, N-H in N 448.6
Formed: C-N in Nc1ccc(N)s1 434.4, C-H in CN 387.8
ΔH = 868.6 - 822.2 = 46.4 kJ/mol

Nc1ccc(-c2ccc(C3CC3)s2)cc1 + Cl → ClC1CC1 + Nc1ccc(-c2cccs2)cc1
Broken: C-C in Nc1ccc(-c2ccc(C3CC3)s2)cc1 489.6, Cl-H in Cl 431.1
Formed: C-Cl in ClC1CC1 383.8, C-H in Nc1ccc(-c2cccs2)cc1 491.6
ΔH = 920.7 - 875.4 = 45.3 kJ/mol